Computed proton affinities (isolated molecules, 298.15 K, ±2 kJ/mol)

C=Cc1cccc(C(=O)NCC(C)C)c1

ion formed	atom	proton affinity (kJ/mol)
C=Cc1cccc(C(=[OH+])NCC(C)C)c1	O	923.4

N#Cc1cccc2cc(F)[nH]c12

ion formed	atom	proton affinity (kJ/mol)
[NH+]#Cc1cccc2cc(F)[nH]c12	N	811.6

CSC1CC(N)CC1Cl

ion formed	atom	proton affinity (kJ/mol)
CSC1CC([NH3+])CC1Cl	N	939.3
C[SH+]C1CC(N)CC1Cl	S	864.7

Cc1nc(N)cs1

ion formed	atom	proton affinity (kJ/mol)
Cc1nc([NH3+])cs1	N	876.0

NS(=O)(=O)c1c[nH]nn1

ion formed	atom	proton affinity (kJ/mol)
NS(=O)(=O)c1c[nH]n[nH+]1	N	870.2
NS(=O)(=O)c1c[nH][nH+]n1	N	813.6
NS(=O)(=[OH+])c1c[nH]nn1	O	798.7

CC(=O)C1C=C1S(C)(=O)=O

ion formed	atom	proton affinity (kJ/mol)
CC(=[OH+])C1C=C1S(C)(=O)=O	O	861.7
CC(=O)C1C=C1S(C)(=O)=[OH+]	O	809.4